Calculated proton affinity by substituent (gas phase, 298.15 K, machine-learned potential, ±0.02 eV):

{"substituent": "bromo", "molecule": "CC(=O)C(=O)CBr", "product": "CC(=O)C(=[OH+])CBr", "proton_affinity_ev": 8.057}
{"substituent": "4-nitrophenyl", "molecule": "CC(=O)C(=O)Cc1ccc([N+](=O)[O-])cc1", "product": "CC(=O)C(=[OH+])Cc1ccc([N+](=O)[O-])cc1", "proton_affinity_ev": 8.095}
{"substituent": "allyl", "molecule": "C=CCCC(=O)C(C)=O", "product": "C=CCCC(=[OH+])C(C)=O", "proton_affinity_ev": 8.356}
{"substituent": "tert-butyl", "molecule": "CC(=O)C(=O)CC(C)(C)C", "product": "CC(=O)C(=[OH+])CC(C)(C)C", "proton_affinity_ev": 8.447}
{"substituent": "phenyl", "molecule": "CC(=O)C(=O)Cc1ccccc1", "product": "CC(=O)C(=[OH+])Cc1ccccc1", "proton_affinity_ev": 8.476}
{"substituent": "4-methylphenyl", "molecule": "CC(=O)C(=O)Cc1ccc(C)cc1", "product": "CC(=O)C(=[OH+])Cc1ccc(C)cc1", "proton_affinity_ev": 8.574}
{"substituent": "dimethylphosphino", "molecule": "CC(=O)C(=O)CP(C)C", "product": "CC(=O)C(=[OH+])CP(C)C", "proton_affinity_ev": 8.678}
{"substituent": "4-methoxyphenyl", "molecule": "COc1ccc(CC(=O)C(C)=O)cc1", "product": "COc1ccc(CC(=[OH+])C(C)=O)cc1", "proton_affinity_ev": 8.681}